Calculated positions (Å), relaxed molecules. Atoms in no particular order

Positions:
C1 0.935 1.966 -0.803
H2 0.536 -0.240 3.787
H3 0.408 1.343 -0.080
H4 -2.393 1.954 4.384
C5 2.155 0.000 -1.909
C6 -0.734 -1.750 -0.434
H7 -0.436 -0.854 -3.545
H8 0.169 -2.357 -0.349
C9 -1.214 0.751 3.047
O10 -0.640 -0.884 -1.560
H11 1.883 2.262 -0.352
H12 -0.770 2.571 4.098
O13 0.695 1.450 -3.117
C14 -0.015 -0.980 1.851
H15 -0.925 -2.449 -2.860
C16 2.014 -1.062 -2.988
H17 3.156 0.439 -1.979
H18 -2.663 0.081 0.043
H19 1.800 -0.578 -3.944
H20 0.809 -1.679 1.804
H21 0.340 2.843 -1.038
C22 1.186 1.163 -2.048
H23 2.074 -0.442 -0.916
H24 -1.003 1.176 5.145
C25 -1.355 1.660 4.236
H26 2.941 -1.624 -3.078
H27 -1.588 -2.424 -0.576
C28 -2.112 0.821 1.980
C29 -0.169 -0.165 2.968
H30 -2.935 1.523 2.023
C31 -0.911 -0.904 0.790
O32 1.022 -2.044 -2.711
C33 -0.291 -1.569 -2.734
C34 -1.967 0.004 0.868

Bonds of each atom but hydrogen, with their lengths:
C1: H3 1.090, H11 1.091, H21 1.086, C22 1.503
C5: C16 1.521, H17 1.095, C22 1.520, H23 1.090
C6: H8 1.091, O10 1.424, H27 1.097, C31 1.498
C9: C25 1.503, C28 1.396, C29 1.392
O10: C6 1.424, C33 1.403
O13: C22 1.211
C14: H20 1.082, C29 1.391, C31 1.391
C16: C5 1.521, H19 1.093, H26 1.088, O32 1.423
C22: C1 1.503, C5 1.520, O13 1.211
C25: H4 1.089, C9 1.503, H12 1.091, H24 1.088
C28: C9 1.396, H30 1.083, C34 1.387
C29: H2 1.083, C9 1.392, C14 1.391
C31: C6 1.498, C14 1.391, C34 1.395
O32: C16 1.423, C33 1.396
C33: H7 1.091, O10 1.403, H15 1.092, O32 1.396
C34: H18 1.082, C28 1.387, C31 1.395

Double bond: O13=C22
Aromatic bonds: C9:C28, C9:C29, C14:C29, C14:C31, C28:C34, C31:C34

SMILES: CC(=O)CCOCOCc1ccc(C)cc1

Atoms in the order of the SMILES: C1, C22, O13, C5, C16, O32, C33, O10, C6, C31, C14, C29, C9, C25, C28, C34

---

Positions:
C1 -1.815 -0.258 1.512
C2 0.527 1.099 -0.317
H3 -0.654 1.305 -2.096
H4 2.065 -1.772 0.640
C5 0.874 -1.577 -1.132
C6 -1.333 0.771 2.489
C7 -0.054 0.633 -1.496
H8 -0.337 -1.028 -2.817
N9 -1.021 1.967 2.201
H10 1.013 2.835 0.852
C11 1.019 -3.014 -1.541
C12 0.235 2.494 0.170
C13 0.121 -0.685 -1.897
O14 -2.034 -1.390 1.867
H15 -1.954 0.070 0.472
H16 0.144 3.193 -0.658
H17 1.977 -3.418 -1.220
C18 1.466 -1.102 0.037
C19 -1.099 2.483 0.895
O20 -2.124 2.926 0.437
H21 0.235 -3.621 -1.089
C22 1.296 0.217 0.441
H23 -1.252 0.432 3.519
H24 1.761 0.565 1.355
H25 0.944 -3.125 -2.621

Bonds of each atom but hydrogen, with their lengths:
C1: C6 1.499, O14 1.206, H15 1.099
C2: C7 1.395, C12 1.506, C22 1.394
C5: C11 1.501, C13 1.396, C18 1.394
C6: C1 1.499, N9 1.269, H23 1.087
C7: C2 1.395, H3 1.082, C13 1.389
N9: C6 1.269, C19 1.406
C11: C5 1.501, H17 1.088, H21 1.090, H25 1.088
C12: C2 1.506, H10 1.089, H16 1.087, C19 1.518
C13: C5 1.396, C7 1.389, H8 1.083
O14: C1 1.206
C18: H4 1.082, C5 1.394, C22 1.390
C19: N9 1.406, C12 1.518, O20 1.207
O20: C19 1.207
C22: C2 1.394, C18 1.390, H24 1.083

Double bonds: C1=O14, C6=N9, C19=O20
Aromatic bonds: C2:C7, C2:C22, C5:C13, C5:C18, C7:C13, C18:C22

SMILES: Cc1ccc(CC(=O)/N=C\C=O)cc1

Atoms in the order of the SMILES: C11, C5, C18, C22, C2, C12, C19, O20, N9, C6, C1, O14, C7, C13

---

Positions:
H1 -1.211 -1.018 1.007
S2 1.506 -0.582 2.599
C3 -2.169 2.000 -1.935
H4 3.445 -0.990 1.285
O5 0.645 0.911 -0.882
N6 1.491 0.712 0.204
H7 2.320 -2.394 1.288
H8 -2.573 2.289 -0.969
O9 -2.841 -0.455 -1.359
O10 0.481 -1.471 3.179
C11 0.831 -0.069 1.018
O12 -1.144 -0.058 -3.138
H13 -1.279 2.570 -2.190
C14 -0.463 -0.404 0.541
H15 3.335 -2.053 2.723
C16 2.791 -1.618 1.887
H17 -2.922 2.098 -2.715
S18 -1.748 0.291 -1.894
C19 -0.496 0.240 -0.650

Bonds of each atom but hydrogen, with their lengths:
S2: O10 1.476, C11 1.794, C16 1.798
C3: H8 1.086, H13 1.087, H17 1.089, S18 1.761
O5: N6 1.391, C19 1.344
N6: O5 1.391, C11 1.307
O9: S18 1.427
O10: S2 1.476
C11: S2 1.794, N6 1.307, C14 1.419
O12: S18 1.426
C14: H1 1.074, C11 1.419, C19 1.354
C16: S2 1.798, H4 1.088, H7 1.088, H15 1.088
S18: C3 1.761, O9 1.427, O12 1.426, C19 1.766
C19: O5 1.344, C14 1.354, S18 1.766

Double bonds: S2=O10, O9=S18, O12=S18
Aromatic bonds: O5:N6, O5:C19, N6:C11, C11:C14, C14:C19

SMILES: C[S@](=O)c1cc(S(C)(=O)=O)on1

Atoms in the order of the SMILES: C16, S2, O10, C11, C14, C19, S18, C3, O12, O9, O5, N6

---

Positions:
C1 -1.920 -0.553 0.497
C2 -3.850 -1.685 2.127
H3 5.381 1.234 -0.816
C4 4.979 1.735 -1.684
C5 0.339 0.337 -0.123
H6 -5.266 -1.219 0.597
H7 4.144 -0.158 -2.497
C8 2.629 1.270 -0.711
H9 3.093 2.727 -2.269
H10 -0.545 -1.070 2.075
H11 0.782 0.112 0.840
C12 -2.532 -1.655 2.565
O13 0.795 1.272 -2.248
N14 -4.870 -2.288 2.993
C15 3.486 1.837 -1.801
C16 4.239 0.899 -2.695
H17 -2.281 -2.075 3.525
O18 -4.499 -2.758 4.059
H19 -3.531 -0.206 -0.877
C20 -1.573 -1.088 1.744
H21 4.334 1.159 -3.738
H22 5.575 2.558 -2.047
H23 3.062 0.341 -0.324
C24 1.209 0.982 -1.144
C25 -0.943 0.067 -0.399
H26 2.571 1.946 0.150
C27 -4.232 -1.173 0.899
H28 -1.298 0.347 -1.385
C29 -3.256 -0.611 0.088
O30 -6.025 -2.283 2.595

Bonds of each atom but hydrogen, with their lengths:
C1: C20 1.401, C25 1.463, C29 1.398
C2: C12 1.389, N14 1.468, C27 1.384
C4: H3 1.080, C15 1.501, C16 1.506, H22 1.079
C5: H11 1.084, C24 1.488, C25 1.339
C8: C15 1.498, H23 1.096, C24 1.512, H26 1.096
C12: C2 1.389, H17 1.077, C20 1.384
O13: C24 1.214
N14: C2 1.468, O18 1.223, O30 1.222
C15: C4 1.501, C8 1.498, H9 1.080, C16 1.499
C16: C4 1.506, H7 1.080, C15 1.499, H21 1.079
O18: N14 1.223
C20: C1 1.401, H10 1.080, C12 1.384
C24: C5 1.488, C8 1.512, O13 1.214
C25: C1 1.463, C5 1.339, H28 1.085
C27: C2 1.384, H6 1.078, C29 1.388
C29: C1 1.398, H19 1.082, C27 1.388
O30: N14 1.222

Double bonds: C5=C25, O13=C24, N14=O30
Aromatic bonds: C1:C20, C1:C29, C2:C12, C2:C27, C12:C20, C27:C29

SMILES: O=C(/C=C/c1ccc([N+](=O)[O-])cc1)CC1CC1

Atoms in the order of the SMILES: O13, C24, C5, C25, C1, C29, C27, C2, N14, O30, O18, C12, C20, C8, C15, C16, C4

---

Positions:
C1 4.414 0.696 0.574
H2 2.228 0.585 -1.895
C3 -1.949 -1.451 -0.361
O4 -3.439 -0.722 1.862
H5 -2.413 0.517 -0.850
C6 1.616 -0.675 -0.346
H7 5.414 1.107 0.624
C8 -3.291 0.086 0.968
O9 4.348 -0.725 0.474
H10 1.878 -1.274 0.514
C11 2.533 0.014 -1.027
C12 0.204 -0.643 -0.774
N13 -2.614 -0.210 -0.187
H14 -4.936 1.405 0.744
H15 3.669 1.140 1.221
O16 -0.232 -0.021 -1.717
O17 -0.561 -1.402 0.026
H18 4.663 -0.001 -1.487
H19 -3.824 1.838 2.038
C20 3.961 0.041 -0.662
H21 -2.395 -2.184 0.301
C22 -3.884 1.471 1.018
H23 -1.996 -1.758 -1.402
H24 -3.390 2.166 0.343

Bonds of each atom but hydrogen, with their lengths:
C1: H7 1.082, O9 1.426, H15 1.082, C20 1.470
C3: N13 1.419, O17 1.442, H21 1.084, H23 1.086
O4: C8 1.214
C6: H10 1.080, C11 1.334, C12 1.476
C8: O4 1.214, N13 1.371, C22 1.507
O9: C1 1.426, C20 1.424
C11: H2 1.083, C6 1.334, C20 1.474
C12: C6 1.476, O16 1.211, O17 1.342
N13: C3 1.419, H5 1.004, C8 1.371
O16: C12 1.211
O17: C3 1.442, C12 1.342
C20: C1 1.470, O9 1.424, C11 1.474, H18 1.084
C22: C8 1.507, H14 1.089, H19 1.086, H24 1.088

Double bonds: O4=C8, C6=C11, C12=O16

SMILES: CC(=O)NCOC(=O)/C=C/[C@H]1CO1

Atoms in the order of the SMILES: C22, C8, O4, N13, C3, O17, C12, O16, C6, C11, C20, C1, O9

---

Positions:
H1 3.008 -0.661 1.944
N2 0.257 0.500 -0.558
H3 0.037 1.097 -2.528
F4 -2.545 0.347 0.406
H5 -1.461 0.427 -1.850
C6 -0.254 -0.276 0.304
C7 -0.573 1.024 -1.632
H8 2.618 -0.627 0.202
C9 2.320 -0.288 1.190
H10 2.288 0.796 1.204
S11 0.707 -0.952 1.608
H12 -1.937 -1.326 -0.530
C13 -1.693 -0.742 0.359
H14 -1.870 -1.347 1.247
H15 -0.900 2.029 -1.367

Bonds of each atom but hydrogen, with their lengths:
N2: C6 1.267, C7 1.455
F4: C13 1.383
C6: N2 1.267, S11 1.755, C13 1.514
C7: N2 1.455, H3 1.086, H5 1.092, H15 1.090
C9: H1 1.087, H8 1.086, H10 1.085, S11 1.794
S11: C6 1.755, C9 1.794
C13: F4 1.383, C6 1.514, H12 1.091, H14 1.089

Double bond: N2=C6

SMILES: C/N=C(\CF)SC

Atoms in the order of the SMILES: C7, N2, C6, C13, F4, S11, C9